**Addition of hydrogen cyanide to the carbonyl group with C#N by substituent, computed (gas phase, 298.15 K, from a machine-learned potential, ±0.03 eV)**

substituent        molecule                               product                      reaction enthalpy (eV)
4-pyridyl          O=C(Cc1ccncc1)Cc1ccco1                 N#CC(O)(Cc1ccncc1)Cc1ccco1   -0.526
H                  2-(2-oxopropyl)furan (CC(=O)Cc1ccco1)  CC(O)(C#N)Cc1ccco1           -0.528
trifluoromethyl    O=C(Cc1ccco1)CC(F)(F)F                 N#CC(O)(Cc1ccco1)CC(F)(F)F   -0.471
methyl             CCC(=O)Cc1ccco1                        CCC(O)(C#N)Cc1ccco1          -0.532
dimethylphosphino  CP(C)CC(=O)Cc1ccco1                    CP(C)CC(O)(C#N)Cc1ccco1      -0.433
hydroxymethyl      O=C(CCO)Cc1ccco1                       N#CC(O)(CCO)Cc1ccco1         -0.538
phenoxy            O=C(COc1ccccc1)Cc1ccco1                N#CC(O)(COc1ccccc1)Cc1ccco1  -0.569